## Isomers of C11H12ClNO2, computed (gas phase, 298.15 K, machine-learned potential, ±0.7 kcal/mol)

isomer: relative enthalpy (kcal/mol)
CC(=O)N/C=C(\O)Cc1ccc(Cl)cc1: 0.0
CN(/C=C/C(=O)O)Cc1ccc(Cl)cc1: 5.6
N#Cc1ccc(C[C@H](O)[C@@H](O)CCl)cc1: 8.8
CC(=O)NCO/C=C\c1ccc(Cl)cc1: 12.1
Nc1ccc([C@H](O)/C=C/C(=O)CCl)cc1: 21.0
COC(Cl)(Cc1ccc(C#N)cc1)OC: 22.7
COC(CCl)(OC)c1ccc(C#N)cc1: 26.8
COC(C#N)(Cc1ccc(Cl)cc1)OC: 32.9